**Enthalpies of isomers of C8H15NO (computed, isolated molecules, 298.15 K, machine-learned potential, ±0.009 eV)**

{"isomer": "CC(=O)[C@@H]1CCC[C@H](C)N1", "delta_h_relative_to_the_lowest_isomer_listed_ev": 0.000}
{"isomer": "CC(=O)[C@@H]1CCC[C@@H](C)N1", "delta_h_relative_to_the_lowest_isomer_listed_ev": 0.057}